**Computed conformers of C=C(CO/C=C\C(C)C)c1ccc(C)cc1 (isolated molecules, atoms numbered as in the SMILES, hydrogens last, ±0.1 kcal/mol)**

| conformer | shape | relative energy (kcal/mol) |
| --- | --- | --- |
| 1 | C1-C2-C3-O4 135°; C2-C3-O4-C5 -63°; C3-O4-C5-C6 145°; C5-C6-C7-C8 119°; C1-C2-C10-C11 153° | 0.00 |
| 2 | C1-C2-C3-O4 134°; C2-C3-O4-C5 -63°; C3-O4-C5-C6 146°; C5-C6-C7-C8 122°; C1-C2-C10-C11 -28° | 0.04 |
| 3 | C1-C2-C3-O4 -134°; C2-C3-O4-C5 62°; C3-O4-C5-C6 -147°; C5-C6-C7-C8 -125°; C1-C2-C10-C11 28° | 0.06 |
| 4 | C1-C2-C3-O4 7°; C2-C3-O4-C5 77°; C3-O4-C5-C6 -178°; C5-C6-C7-C8 117°; C1-C2-C10-C11 147° | 1.74 |
| 5 | C1-C2-C3-O4 3°; C2-C3-O4-C5 79°; C3-O4-C5-C6 -167°; C5-C6-C7-C8 122°; C1-C2-C10-C11 40° | 1.76 |